Tautomeric equilibria (calculated, gas phase, 298.15 K, ±0.014 to 0.03 eV):

tautomer A	tautomer B	ΔH (A to B) (eV)	ΔG (A to B) (eV)
C#CCC(=O)ON=C	C#CC=C(O)ON=C	0.577	0.587
COC(=O)CC=NCC#N	COC(=O)C=CNCC#N	-0.216	-0.183
COC(=O)CC=NCC#N	COC(O)=CC=NCC#N	0.354	0.403
C=C(C)C1CCC(CC(C)=O)C1=O	CC(O)=CC1=C(O)C(C(C)C)=CC1	0.436	0.439
C=C(C)C1CCC(CC(C)=O)C1=O	C=C(O)CC1=C(O)C(C(=C)C)CC1	0.924	0.937
C=C(C)C1CCC(CC(C)=O)C1=O	CC(=O)CC1CCC(=C(C)C)C1=O	-0.180	-0.246
C=C(C)C1CCC(CC(C)=O)C1=O	CC(O)=CC1CC=C(C(C)C)C1=O	0.041	0.068
O=C(O)CSCF	OC(O)=CSCF	0.844	0.851
CC(C)CC(=O)OCCl	CC(C)C=C(O)OCCl	1.106	1.092
CC(=O)Nc1cc2nc3nnccc3nc2cn1	CC(=O)N=c1cc2[nH]c3nnccc3nc-2cn1	0.739	0.731
CC(=O)Nc1cc2nc3nnccc3nc2cn1	C=C(O)N=c1cc2[nH]c3nnccc3nc-2cn1	1.474	1.500
CC(=O)Nc1cc2nc3nnccc3nc2cn1	C=C(O)N=c1cc2nc3nnccc3nc2c[nH]1	1.948	1.984
C=CC1CC(N)OC1=O	C=CC1=C(O)OC(N)C1	0.758	0.733
COCCCCCC(=O)OC	COCCCCC=C(O)OC	1.121	1.131
NC(=O)c1nc(-c2ccccc2)co1	N=C(O)c1nc(-c2ccccc2)co1	0.548	0.576
C#CCC=CCC(=O)O	C#CCC=CC=C(O)O	0.869	0.859
CN(C)c1ccc2nc([N+](=O)[O-])[nH]c2c1	CN(C)c1ccc2[nH]c([N+](=O)[O-])nc2c1	0.047	0.048
CCN(C)C(=O)CS(C)(=O)=O	CCN(C)C(O)=CS(C)(=O)=O	0.529	0.562